## Conformers, calculated (gas phase, atoms numbered as in the SMILES, hydrogens last, machine-learned potential, ±0.4 kJ/mol)

### Cc1nc(CCC=O)cs1

| conformer | shape | ΔE (kJ/mol) |
| --- | --- | --- |
| 1 | N3-C4-C5-C6 -75°; C4-C5-C6-C7 -75°; C5-C6-C7-O8 -9° | 0.00 |
| 2 | N3-C4-C5-C6 -57°; C4-C5-C6-C7 179°; C5-C6-C7-O8 1° | 0.59 |
| 3 | N3-C4-C5-C6 60°; C4-C5-C6-C7 -67°; C5-C6-C7-O8 143° | 4.63 |
| 4 | N3-C4-C5-C6 62°; C4-C5-C6-C7 -172°; C5-C6-C7-O8 -118° | 5.10 |
| 5 | N3-C4-C5-C6 -63°; C4-C5-C6-C7 -66°; C5-C6-C7-O8 133° | 6.45 |

### C=C[C@H](F)N/C=C/C(C)(C)C

| conformer | shape | ΔE (kJ/mol) |
| --- | --- | --- |
| 1 | C1-C2-C3-F4 1°; C2-C3-N5-C6 -172°; C3-N5-C6-C7 -150°; C6-C7-C8-C9 -123° | 0.00 |
| 2 | C1-C2-C3-F4 145°; C2-C3-N5-C6 -171°; C3-N5-C6-C7 -150°; C6-C7-C8-C9 -3° | 0.56 |
| 3 | C1-C2-C3-F4 2°; C2-C3-N5-C6 -171°; C3-N5-C6-C7 2°; C6-C7-C8-C9 3° | 1.18 |
| 4 | C1-C2-C3-F4 -4°; C2-C3-N5-C6 56°; C3-N5-C6-C7 151°; C6-C7-C8-C9 -118° | 2.70 |
| 5 | C1-C2-C3-F4 -112°; C2-C3-N5-C6 -174°; C3-N5-C6-C7 -151°; C6-C7-C8-C9 -2° | 4.07 |

### CS(=O)(=O)[C@H]1CC[C@H](NN)C1

| conformer | shape | ΔE (kJ/mol) |
| --- | --- | --- |
| 1 | C1-S2-C5-C6 69°; C7-C8-N9-N10 74°; C8-N9-N10-H22 30° | 0.00 |
| 2 | C1-S2-C5-C6 67°; C7-C8-N9-N10 178°; C8-N9-N10-H22 156° | 2.24 |
| 3 | C1-S2-C5-C6 62°; C7-C8-N9-N10 172°; C8-N9-N10-H22 -31° | 4.90 |
| 4 | C1-S2-C5-C6 172°; C7-C8-N9-N10 171°; C8-N9-N10-H22 -30° | 5.80 |
| 5 | C1-S2-C5-C6 -55°; C7-C8-N9-N10 71°; C8-N9-N10-H22 -156° | 7.21 |

### NC(=O)c1ccc(C=O)c(N[C@]23CCCC[C@H]2SC3)n1

| conformer | shape | ΔE (kJ/mol) |
| --- | --- | --- |
| 1 | H21-N1-C2-O3 1°; N1-C2-C4-C5 -180°; C6-C7-C8-O9 -180°; C7-C10-N11-C12 -180°; C10-N11-C12-C13 -178°; hydrogen bond N11-H···O9 1.91 Å | 0.00 |
| 2 | H21-N1-C2-O3 -1°; N1-C2-C4-C5 -178°; C6-C7-C8-O9 -180°; C7-C10-N11-C12 -178°; C10-N11-C12-C13 -73°; hydrogen bond N11-H···O9 1.90 Å | 5.88 |
| 3 | H21-N1-C2-O3 2°; N1-C2-C4-C5 179°; C6-C7-C8-O9 180°; C7-C10-N11-C12 176°; C10-N11-C12-C13 -69°; hydrogen bond N11-H···O9 1.91 Å | 18.75 |
| 4 | H21-N1-C2-O3 0°; N1-C2-C4-C5 178°; C6-C7-C8-O9 180°; C7-C10-N11-C12 -176°; C10-N11-C12-C13 -70°; hydrogen bond N11-H···O9 1.90 Å | 20.66 |
| 5 | H21-N1-C2-O3 -177°; N1-C2-C4-C5 -179°; C6-C7-C8-O9 180°; C7-C10-N11-C12 -178°; C10-N11-C12-C13 4°; N11 on C12 axial; C19 on C12 axial; S18 on C17 axial; hydrogen bond N11-H···O9 1.84 Å | 26.15 |

### C[C@H](Nc1ccc2c(c1)[C@H](Cl)CN(C(F)F)CN2)c1cnncn1

| conformer | shape | ΔE (kJ/mol) |
| --- | --- | --- |
| 1 | C1-C2-N3-C4 61°; C2-N3-C4-C5 27°; C12-N13-C14-F15 54°; C1-C2-C19-C20 -89° | 0.00 |
| 2 | C1-C2-N3-C4 161°; C2-N3-C4-C5 -166°; C12-N13-C14-F15 -167°; C1-C2-C19-C20 100° | 0.49 |
| 3 | C1-C2-N3-C4 -178°; C2-N3-C4-C5 -34°; C12-N13-C14-F15 -167°; C1-C2-C19-C20 -109° | 1.47 |
| 4 | C1-C2-N3-C4 179°; C2-N3-C4-C5 161°; C12-N13-C14-F15 57°; C1-C2-C19-C20 -106° | 1.77 |
| 5 | C1-C2-N3-C4 -180°; C2-N3-C4-C5 -65°; C12-N13-C14-F15 58°; C1-C2-C19-C20 -110° | 3.10 |

### C[C@H](Nc1ccc2c(c1)[C@@H](Cl)CN(C(F)F)CN2)c1cnncn1

| conformer | shape | ΔE (kJ/mol) |
| --- | --- | --- |
| 1 | C1-C2-N3-C4 161°; C2-N3-C4-C5 17°; C12-N13-C14-F15 -164°; C1-C2-C19-C20 98° | 0.00 |
| 2 | C1-C2-N3-C4 -178°; C2-N3-C4-C5 -35°; C12-N13-C14-F15 -75°; C1-C2-C19-C20 -109° | 2.65 |
| 3 | C1-C2-N3-C4 63°; C2-N3-C4-C5 -160°; C12-N13-C14-F15 -75°; C1-C2-C19-C20 -93° | 4.66 |
| 4 | C1-C2-N3-C4 163°; C2-N3-C4-C5 -167°; C12-N13-C14-F15 75°; C1-C2-C19-C20 102° | 4.77 |
| 5 | C1-C2-N3-C4 -52°; C2-N3-C4-C5 156°; C12-N13-C14-F15 -75°; C1-C2-C19-C20 153° | 8.56 |